Calculated conformers (isolated molecules, atoms numbered as in the SMILES, hydrogens last, ±0.4 kJ/mol):

CC(=O)NCSCc1ccncc1

conformer  shape                                                                                      energy above the lowest (kJ/mol)
1          C1-C2-N4-C5 171°; C2-N4-C5-S6 -101°; N4-C5-S6-C7 67°; C5-S6-C7-C8 -80°; S6-C7-C8-C9 -40°   0.00
2          C1-C2-N4-C5 -175°; C2-N4-C5-S6 105°; N4-C5-S6-C7 -78°; C5-S6-C7-C8 -76°; S6-C7-C8-C9 108°  2.41
3          C1-C2-N4-C5 175°; C2-N4-C5-S6 -101°; N4-C5-S6-C7 80°; C5-S6-C7-C8 76°; S6-C7-C8-C9 77°     2.55
4          C1-C2-N4-C5 175°; C2-N4-C5-S6 -101°; N4-C5-S6-C7 68°; C5-S6-C7-C8 178°; S6-C7-C8-C9 -83°   10.63

CC(=O)OCSCC(=O)O

conformer  shape                                                                                                                       energy above the lowest (kJ/mol)
1          C1-C2-O4-C5 -174°; C2-O4-C5-S6 92°; O4-C5-S6-C7 -81°; C5-S6-C7-C8 86°; S6-C7-C8-O9 -5°                                      0.00
2          C1-C2-O4-C5 -180°; C2-O4-C5-S6 81°; O4-C5-S6-C7 -103°; C5-S6-C7-C8 -69°; S6-C7-C8-O9 26°                                    1.47
3          C1-C2-O4-C5 -178°; C2-O4-C5-S6 -175°; O4-C5-S6-C7 -68°; C5-S6-C7-C8 -70°; S6-C7-C8-O9 86°                                   6.23
4          C1-C2-O4-C5 179°; C2-O4-C5-S6 171°; O4-C5-S6-C7 65°; C5-S6-C7-C8 69°; S6-C7-C8-O9 -9°                                       9.84
5          C1-C2-O4-C5 -179°; C2-O4-C5-S6 76°; O4-C5-S6-C7 -106°; C5-S6-C7-C8 126°; S6-C7-C8-O9 100°; hydrogen bond O10-H···O3 1.82 Å  10.03

CC(=O)OCSCC(C)C

conformer  shape                                                                                         energy above the lowest (kJ/mol)
1          C1-C2-O4-C5 -180°; C2-O4-C5-S6 179°; O4-C5-S6-C7 82°; C5-S6-C7-C8 -68°; S6-C7-C8-C9 179°      0.00
2          C1-C2-O4-C5 180°; C2-O4-C5-S6 177°; O4-C5-S6-C7 70°; C5-S6-C7-C8 76°; S6-C7-C8-C9 -172°       0.21
3          C1-C2-O4-C5 178°; C2-O4-C5-S6 -91°; O4-C5-S6-C7 89°; C5-S6-C7-C8 162°; S6-C7-C8-C9 61°        1.53
4          C1-C2-O4-C5 -179°; C2-O4-C5-S6 -173°; O4-C5-S6-C7 -70°; C5-S6-C7-C8 -179°; S6-C7-C8-C9 -172°  2.40

CC(=O)OCSCCC(=O)O

conformer  shape                                                                                        energy above the lowest (kJ/mol)
1          C1-C2-O4-C5 179°; C2-O4-C5-S6 -101°; O4-C5-S6-C7 73°; C5-S6-C7-C8 67°; S6-C7-C8-C9 174°      0.00
2          C1-C2-O4-C5 -173°; C2-O4-C5-S6 149°; O4-C5-S6-C7 -65°; C5-S6-C7-C8 -58°; S6-C7-C8-C9 85°     1.62
3          C1-C2-O4-C5 -180°; C2-O4-C5-S6 171°; O4-C5-S6-C7 77°; C5-S6-C7-C8 -63°; S6-C7-C8-C9 89°      2.54
4          C1-C2-O4-C5 -179°; C2-O4-C5-S6 -170°; O4-C5-S6-C7 -73°; C5-S6-C7-C8 79°; S6-C7-C8-C9 175°    6.52
5          C1-C2-O4-C5 -179°; C2-O4-C5-S6 -177°; O4-C5-S6-C7 -69°; C5-S6-C7-C8 -179°; S6-C7-C8-C9 180°  8.44

CC(=O)OCSCCCl

conformer  shape                                                                                          energy above the lowest (kJ/mol)
1          C1-C2-O4-C5 180°; C2-O4-C5-S6 176°; O4-C5-S6-C7 73°; C5-S6-C7-C8 -84°; S6-C7-C8-Cl9 180°       0.00
2          C1-C2-O4-C5 179°; C2-O4-C5-S6 178°; O4-C5-S6-C7 70°; C5-S6-C7-C8 78°; S6-C7-C8-Cl9 -180°       2.09
3          C1-C2-O4-C5 177°; C2-O4-C5-S6 -85°; O4-C5-S6-C7 93°; C5-S6-C7-C8 152°; S6-C7-C8-Cl9 63°        3.83
4          C1-C2-O4-C5 -180°; C2-O4-C5-S6 -177°; O4-C5-S6-C7 -69°; C5-S6-C7-C8 -175°; S6-C7-C8-Cl9 -179°  6.50
5          C1-C2-O4-C5 -175°; C2-O4-C5-S6 167°; O4-C5-S6-C7 -84°; C5-S6-C7-C8 64°; S6-C7-C8-Cl9 -90°      7.80

CC(=O)OCSCF

conformer  shape                                                                     energy above the lowest (kJ/mol)
1          C1-C2-O4-C5 178°; C2-O4-C5-S6 -82°; O4-C5-S6-C7 108°; C5-S6-C7-F8 76°     0.00
2          C1-C2-O4-C5 -179°; C2-O4-C5-S6 -176°; O4-C5-S6-C7 -70°; C5-S6-C7-F8 -72°  5.98
3          C1-C2-O4-C5 -179°; C2-O4-C5-S6 -177°; O4-C5-S6-C7 -78°; C5-S6-C7-F8 79°   9.61
4          C1-C2-O4-C5 180°; C2-O4-C5-S6 -178°; O4-C5-S6-C7 -173°; C5-S6-C7-F8 -72°  18.19